**Enthalpies of homolysis of NC(=O)CC#CCF, computed (gas phase, 298.15 K, machine-learned potential, ±1.9 kJ/mol)**

bond	radicals formed	enthalpy of homolysis (kJ/mol)
C-C	N[C]=O + [CH2]C#CCF	321.0
C-H	NC(=O)[CH]C#CCF + [H] (hydrogen atom)	362.2
C-H	NC(=O)CC#C[CH]F + [H] (hydrogen atom)	373.2
C-F	[CH2]C#CCC(N)=O + [F] (fluorine atom)	410.0
C-N	[NH2] (amino radical) + O=[C]CC#CCF	425.1
N-H	[NH]C(=O)CC#CCF + [H] (hydrogen atom)	479.9
C-C	[CH2]C(N)=O + [C]#CCF	514.1
C-C	[C]#CCC(N)=O + [CH2]F	516.9